## Deprotonation enthalpies of CN1CCNC1 (computed, gas phase, 298.15 K, ±0.018 eV)

| ion formed | atom | deprotonation enthalpy (eV) |
| --- | --- | --- |
| CN1CC[N-]C1 | N | 16.841 |